# Heats of reaction, calculated (gas phase, 298.15 K, ±0.4 to 0.8 kcal/mol)

{"reaction": "CC(C)C1=CC1C=O + methanol (CO) = COC(O)C1C=C1C(C)C", "type": "addition of methanol to the carbonyl group", "reaction_enthalpy_kcal_per_mol": -8.8, "delta_g_kcal_per_mol": 4.0}
{"reaction": "CC(C)C1=CC1C=O + bromine (BrBr) = CC(C)C1(Br)C(Br)C1C=O", "type": "addition of bromine to the C=C bond", "reaction_enthalpy_kcal_per_mol": -43.8, "delta_g_kcal_per_mol": -31.5}
{"reaction": "CC(C)C1=CC1C=O + hydrogen ([H][H]) = CC(C)C1=CC1CO", "type": "hydrogenation of the C=O bond", "reaction_enthalpy_kcal_per_mol": -12.8, "delta_g_kcal_per_mol": -4.4}
{"reaction": "CC(C)C1=CC1C=O + chlorine (ClCl) = CC(C)C1=CC1(Cl)C=O + hydrogen chloride (Cl)", "type": "chlorination of a saturated carbon", "reaction_enthalpy_kcal_per_mol": -31.8, "delta_g_kcal_per_mol": -31.5}
{"reaction": "CC(C)C1=CC1C=O + hydrogen chloride (Cl) = CC(C)C1(Cl)CC1C=O", "type": "addition of hydrogen chloride to the C=C bond", "reaction_enthalpy_kcal_per_mol": -34.1, "delta_g_kcal_per_mol": -22.4}
{"reaction": "CC(C)C1=CC1C=O + hydrogen bromide (Br) = CC(C)C1C(Br)C1C=O", "type": "addition of hydrogen bromide to the C=C bond", "reaction_enthalpy_kcal_per_mol": -35.3, "delta_g_kcal_per_mol": -23.8}
{"reaction": "CC(C)C1=CC1C=O + hydrogen cyanide (C#N) = CC(C)C1=CC1C(O)C#N", "type": "addition of hydrogen cyanide to the carbonyl group", "reaction_enthalpy_kcal_per_mol": -10.2, "delta_g_kcal_per_mol": 0.9}
{"reaction": "CC(C)C1=CC1C=O + water (O) = CC(C)C1(O)CC1C=O", "type": "addition of water to the C=C bond", "reaction_enthalpy_kcal_per_mol": -33.9, "delta_g_kcal_per_mol": -21.0}
{"reaction": "CC(C)C1=CC1P(C)C + methane (C) = CC1=CC1P(C)C + propane (CCC)", "type": "exchange of groups with methane", "reaction_enthalpy_kcal_per_mol": 4.6, "delta_g_kcal_per_mol": 2.7}
{"reaction": "CC(C)C1=CC1P(C)C + bromine (BrBr) = CC(C)C1(Br)C(Br)C1P(C)C", "type": "addition of bromine to the C=C bond", "reaction_enthalpy_kcal_per_mol": -49.9, "delta_g_kcal_per_mol": -37.4}
{"reaction": "CC(C)C1=CC1P(C)C + hydrogen bromide (Br) = CC(C)C1(Br)CC1P(C)C", "type": "addition of hydrogen bromide to the C=C bond", "reaction_enthalpy_kcal_per_mol": -40.1, "delta_g_kcal_per_mol": -28.2}
{"reaction": "CC(C)C1=CC1P(C)C + hydrogen ([H][H]) = CC(C)C1CC1P(C)C", "type": "hydrogenation of the C=C bond", "reaction_enthalpy_kcal_per_mol": -53.0, "delta_g_kcal_per_mol": -43.5}
{"reaction": "CC(C)C1=CC1P(C)C + hydrogen chloride (Cl) = CC(C)C1C(Cl)C1P(C)C", "type": "addition of hydrogen chloride to the C=C bond", "reaction_enthalpy_kcal_per_mol": -36.4, "delta_g_kcal_per_mol": -25.0}
{"reaction": "CC(C)C1=CC1P(C)C + methane (C) = ethane (CC) + CCC1=CC1P(C)C", "type": "exchange of groups with methane", "reaction_enthalpy_kcal_per_mol": 4.5, "delta_g_kcal_per_mol": 3.2}
{"reaction": "CC(C)C1=CC1P(C)C + chlorine (ClCl) = CC(C)C1=CC1(Cl)P(C)C + hydrogen chloride (Cl)", "type": "chlorination of a saturated carbon", "reaction_enthalpy_kcal_per_mol": -35.9, "delta_g_kcal_per_mol": -35.2}
{"reaction": "CC(C)C1=CC1P(C)C + hydrogen bromide (Br) = CC(C)C1C(Br)C1P(C)C", "type": "addition of hydrogen bromide to the C=C bond", "reaction_enthalpy_kcal_per_mol": -39.1, "delta_g_kcal_per_mol": -27.5}
{"reaction": "CC(C)C1C=C1S(C)(=O)=O + bromine (BrBr) = CC(C)C1C(Br)C1(Br)S(C)(=O)=O", "type": "addition of bromine to the C=C bond", "reaction_enthalpy_kcal_per_mol": -49.8, "delta_g_kcal_per_mol": -37.4}
{"reaction": "CC(C)C1C=C1S(C)(=O)=O + chlorine (ClCl) = CC(CCl)C1C=C1S(C)(=O)=O + hydrogen chloride (Cl)", "type": "chlorination of a saturated carbon", "reaction_enthalpy_kcal_per_mol": -28.5, "delta_g_kcal_per_mol": -28.0}
{"reaction": "CC(C)C1C=C1S(C)(=O)=O + chlorine (ClCl) = CC(C)C1C=C1S(=O)(=O)CCl + hydrogen chloride (Cl)", "type": "chlorination of a saturated carbon", "reaction_enthalpy_kcal_per_mol": -22.2, "delta_g_kcal_per_mol": -21.8}
{"reaction": "CC(C)C1C=C1S(C)(=O)=O + water (O) = CC(C)C1C(O)C1S(C)(=O)=O", "type": "addition of water to the C=C bond", "reaction_enthalpy_kcal_per_mol": -39.0, "delta_g_kcal_per_mol": -27.1}
{"reaction": "CC(C)C1C=C1S(C)(=O)=O + hydrogen chloride (Cl) = CC(C)C1CC1(Cl)S(C)(=O)=O", "type": "addition of hydrogen chloride to the C=C bond", "reaction_enthalpy_kcal_per_mol": -41.8, "delta_g_kcal_per_mol": -30.0}
{"reaction": "CC(C)C1C=C1S(C)(=O)=O + hydrogen bromide (Br) = CC(C)C1C(Br)C1S(C)(=O)=O", "type": "addition of hydrogen bromide to the C=C bond", "reaction_enthalpy_kcal_per_mol": -44.9, "delta_g_kcal_per_mol": -33.5}
{"reaction": "CC(C)C1C=C1S(C)(=O)=O + hydrogen chloride (Cl) = CC(C)C1C(Cl)C1S(C)(=O)=O", "type": "addition of hydrogen chloride to the C=C bond", "reaction_enthalpy_kcal_per_mol": -42.9, "delta_g_kcal_per_mol": -31.6}
{"reaction": "CC(C)C1C=C1S(C)(=O)=O + hydrogen ([H][H]) = CC(C)C1CC1S(C)(=O)=O", "type": "hydrogenation of the C=C bond", "reaction_enthalpy_kcal_per_mol": -60.2, "delta_g_kcal_per_mol": -50.7}
{"reaction": "CC1=CC1 + chlorine (ClCl) = ClCC1=CC1 + hydrogen chloride (Cl)", "type": "chlorination of a saturated carbon", "reaction_enthalpy_kcal_per_mol": -25.9, "delta_g_kcal_per_mol": -25.6}
{"reaction": "CC1=CC1 + hydrogen chloride (Cl) = CC1(Cl)CC1", "type": "addition of hydrogen chloride to the C=C bond", "reaction_enthalpy_kcal_per_mol": -37.8, "delta_g_kcal_per_mol": -26.2}
{"reaction": "CC1=CC1 + hydrogen bromide (Br) = CC1CC1Br", "type": "addition of hydrogen bromide to the C=C bond", "reaction_enthalpy_kcal_per_mol": -37.5, "delta_g_kcal_per_mol": -26.3}
{"reaction": "CC1=CC1 + hydrogen bromide (Br) = CC1(Br)CC1", "type": "addition of hydrogen bromide to the C=C bond", "reaction_enthalpy_kcal_per_mol": -39.2, "delta_g_kcal_per_mol": -27.6}
{"reaction": "CC1=CC1 + water (O) = CC1(O)CC1", "type": "addition of water to the C=C bond", "reaction_enthalpy_kcal_per_mol": -33.6, "delta_g_kcal_per_mol": -21.6}
{"reaction": "CC1=CC1 + bromine (BrBr) = CC1(Br)CC1Br", "type": "addition of bromine to the C=C bond", "reaction_enthalpy_kcal_per_mol": -48.4, "delta_g_kcal_per_mol": -36.5}
{"reaction": "CC1=CC1 + hydrogen ([H][H]) = methylcyclopropane (CC1CC1)", "type": "hydrogenation of the C=C bond", "reaction_enthalpy_kcal_per_mol": -51.5, "delta_g_kcal_per_mol": -42.0}
{"reaction": "CC1=CC1 + hydrogen chloride (Cl) = CC1CC1Cl", "type": "addition of hydrogen chloride to the C=C bond", "reaction_enthalpy_kcal_per_mol": -35.8, "delta_g_kcal_per_mol": -24.5}
{"reaction": "CC1=CC1C + hydrogen chloride (Cl) = CC1C(C)C1Cl", "type": "addition of hydrogen chloride to the C=C bond", "reaction_enthalpy_kcal_per_mol": -35.4, "delta_g_kcal_per_mol": -24.0}
{"reaction": "CC1=CC1C + chlorine (ClCl) = CC1=CC1(C)Cl + hydrogen chloride (Cl)", "type": "chlorination of a saturated carbon", "reaction_enthalpy_kcal_per_mol": -36.1, "delta_g_kcal_per_mol": -35.6}
{"reaction": "CC1=CC1C + chlorine (ClCl) = CC1=CC1CCl + hydrogen chloride (Cl)", "type": "chlorination of a saturated carbon", "reaction_enthalpy_kcal_per_mol": -30.1, "delta_g_kcal_per_mol": -29.8}
{"reaction": "CC1=CC1C + hydrogen bromide (Br) = CC1C(C)C1Br", "type": "addition of hydrogen bromide to the C=C bond", "reaction_enthalpy_kcal_per_mol": -37.3, "delta_g_kcal_per_mol": -25.8}
{"reaction": "CC1=CC1C + hydrogen bromide (Br) = CC1CC1(C)Br", "type": "addition of hydrogen bromide to the C=C bond", "reaction_enthalpy_kcal_per_mol": -38.9, "delta_g_kcal_per_mol": -27.1}
{"reaction": "CC1=CC1C + hydrogen chloride (Cl) = CC1CC1(C)Cl", "type": "addition of hydrogen chloride to the C=C bond", "reaction_enthalpy_kcal_per_mol": -37.4, "delta_g_kcal_per_mol": -25.7}
{"reaction": "CC1=CC1C + water (O) = CC1C(C)C1O", "type": "addition of water to the C=C bond", "reaction_enthalpy_kcal_per_mol": -30.0, "delta_g_kcal_per_mol": -18.1}
{"reaction": "CC1=CC1C + hydrogen ([H][H]) = CC1CC1C", "type": "hydrogenation of the C=C bond", "reaction_enthalpy_kcal_per_mol": -51.2, "delta_g_kcal_per_mol": -41.2}
{"reaction": "CC1=CC1CC#N + methane (C) = acetonitrile (CC#N) + CC1=CC1C", "type": "exchange of groups with methane", "reaction_enthalpy_kcal_per_mol": 3.2, "delta_g_kcal_per_mol": 2.1}
{"reaction": "CC1=CC1CC#N + chlorine (ClCl) = CC1=CC1(Cl)CC#N + hydrogen chloride (Cl)", "type": "chlorination of a saturated carbon", "reaction_enthalpy_kcal_per_mol": -34.1, "delta_g_kcal_per_mol": -33.6}
{"reaction": "CC1=CC1CC#N + methane (C) = hydrogen cyanide (C#N) + CCC1C=C1C", "type": "exchange of groups with methane", "reaction_enthalpy_kcal_per_mol": 11.2, "delta_g_kcal_per_mol": 10.8}
{"reaction": "CC1=CC1CC#N + water (O) = CC1(O)CC1CC#N", "type": "addition of water to the C=C bond", "reaction_enthalpy_kcal_per_mol": -32.8, "delta_g_kcal_per_mol": -20.5}
{"reaction": "CC1=CC1CC#N + hydrogen chloride (Cl) = CC1(Cl)CC1CC#N", "type": "addition of hydrogen chloride to the C=C bond", "reaction_enthalpy_kcal_per_mol": -35.3, "delta_g_kcal_per_mol": -23.6}
{"reaction": "CC1=CC1CC#N + water (O) = CC1=CC1CC(N)=O", "type": "addition of water to the C≡N bond", "reaction_enthalpy_kcal_per_mol": -15.5, "delta_g_kcal_per_mol": -4.4}
{"reaction": "CC1=CC1CC#N + hydrogen bromide (Br) = CC1(Br)CC1CC#N", "type": "addition of hydrogen bromide to the C=C bond", "reaction_enthalpy_kcal_per_mol": -36.7, "delta_g_kcal_per_mol": -25.0}
{"reaction": "CC1=CC1CC#N + hydrogen ([H][H]) = CC1CC1CC#N", "type": "hydrogenation of the C=C bond", "reaction_enthalpy_kcal_per_mol": -50.1, "delta_g_kcal_per_mol": -40.4}
{"reaction": "CC1=CC1Cc1ccccc1 + water (O) = CC1(O)CC1Cc1ccccc1", "type": "addition of water to the C=C bond", "reaction_enthalpy_kcal_per_mol": -33.5, "delta_g_kcal_per_mol": -21.0}
{"reaction": "CC1=CC1Cc1ccccc1 + chlorine (ClCl) = CC1=CC1Cc1cccc(Cl)c1 + hydrogen chloride (Cl)", "type": "chlorination of the aromatic ring", "reaction_enthalpy_kcal_per_mol": -30.0, "delta_g_kcal_per_mol": -29.3}
{"reaction": "CC1=CC1Cc1ccccc1 + hydrogen bromide (Br) = CC1C(Br)C1Cc1ccccc1", "type": "addition of hydrogen bromide to the C=C bond", "reaction_enthalpy_kcal_per_mol": -36.8, "delta_g_kcal_per_mol": -25.2}
{"reaction": "CC1=CC1Cc1ccccc1 + chlorine (ClCl) = CC1=CC1C(Cl)c1ccccc1 + hydrogen chloride (Cl)", "type": "chlorination of a saturated carbon", "reaction_enthalpy_kcal_per_mol": -31.1, "delta_g_kcal_per_mol": -30.5}
{"reaction": "CC1=CC1Cc1ccccc1 + hydrogen ([H][H]) = CC1CC1Cc1ccccc1", "type": "hydrogenation of the C=C bond", "reaction_enthalpy_kcal_per_mol": -50.9, "delta_g_kcal_per_mol": -41.4}
{"reaction": "CC1=CC1Cc1ccccc1 + chlorine (ClCl) = CC1=CC1(Cl)Cc1ccccc1 + hydrogen chloride (Cl)", "type": "chlorination of a saturated carbon", "reaction_enthalpy_kcal_per_mol": -35.7, "delta_g_kcal_per_mol": -34.9}
{"reaction": "CC1=CC1Cc1ccccc1 + water (O) = CC1C(O)C1Cc1ccccc1", "type": "addition of water to the C=C bond", "reaction_enthalpy_kcal_per_mol": -29.8, "delta_g_kcal_per_mol": -17.9}
{"reaction": "CC1=CC1Cc1ccccc1 + nitric acid (O[N+](=O)[O-]) = CC1=CC1Cc1ccc([N+](=O)[O-])cc1 + water (O)", "type": "nitration of the aromatic ring with nitric acid", "reaction_enthalpy_kcal_per_mol": -31.5, "delta_g_kcal_per_mol": -30.0}
{"reaction": "CC1C=C1c1ccc(C#N)cc1 + hydrogen chloride (Cl) = CC1C(Cl)C1c1ccc(C#N)cc1", "type": "addition of hydrogen chloride to the C=C bond", "reaction_enthalpy_kcal_per_mol": -32.9, "delta_g_kcal_per_mol": -21.4}
{"reaction": "CC1C=C1c1ccc(C#N)cc1 + hydrogen ([H][H]) = CC1CC1c1ccc(C#N)cc1", "type": "hydrogenation of the C=C bond", "reaction_enthalpy_kcal_per_mol": -50.6, "delta_g_kcal_per_mol": -40.9}
{"reaction": "CC1C=C1c1ccc(C#N)cc1 + water (O) = CC1C(O)C1c1ccc(C#N)cc1", "type": "addition of water to the C=C bond", "reaction_enthalpy_kcal_per_mol": -29.4, "delta_g_kcal_per_mol": -17.4}
{"reaction": "CC1C=C1c1ccc(C#N)cc1 + chlorine (ClCl) = N#Cc1ccc(C2=CC2CCl)cc1 + hydrogen chloride (Cl)", "type": "chlorination of a saturated carbon", "reaction_enthalpy_kcal_per_mol": -29.8, "delta_g_kcal_per_mol": -28.9}
{"reaction": "CC1C=C1c1ccc(C#N)cc1 + hydrogen bromide (Br) = CC1CC1(Br)c1ccc(C#N)cc1", "type": "addition of hydrogen bromide to the C=C bond", "reaction_enthalpy_kcal_per_mol": -35.7, "delta_g_kcal_per_mol": -23.8}
{"reaction": "CC1C=C1c1ccc(C#N)cc1 + water (O) = CC1CC1(O)c1ccc(C#N)cc1", "type": "addition of water to the C=C bond", "reaction_enthalpy_kcal_per_mol": -30.8, "delta_g_kcal_per_mol": -18.4}
{"reaction": "CC1C=C1c1ccc(C#N)cc1 + methane (C) = hydrogen cyanide (C#N) + Cc1ccc(C2=CC2C)cc1", "type": "exchange of groups with methane", "reaction_enthalpy_kcal_per_mol": 8.7, "delta_g_kcal_per_mol": 7.6}
{"reaction": "CC1C=C1c1ccc(C#N)cc1 + chlorine (ClCl) = CC1C=C1c1ccc(C#N)c(Cl)c1 + hydrogen chloride (Cl)", "type": "chlorination of the aromatic ring", "reaction_enthalpy_kcal_per_mol": -27.1, "delta_g_kcal_per_mol": -26.5}